Geometry and vibrations (computed, isolated molecules, Å, at the energy minimum)

CC(C)[C@@H]1Cc2cc[nH]c2N([C@H](C)Cl)C[C@H]1C, C14H23ClN2:

Frequencies (harmonic, cm-1): 43, 62, 69, 88, 99, 140, 156, 182, 207, 216, 220, 224, 242, 256, 296, 317, 332, 348, 382, 399, 432, 437, 458, 465, 494, 524, 546, 570, 609, 652, 670, 705, 736, 746, 801, 847, 851, 892, 913, 918, 928, 934, 969, 976, 998, 1013, 1021, 1056, 1077, 1099, 1101, 1109, 1140, 1141, 1159, 1171, 1194, 1208, 1221, 1233, 1258, 1274, 1288, 1307, 1319, 1356, 1360, 1369, 1378, 1390, 1396, 1404, 1408, 1414, 1415, 1421, 1436, 1449, 1487, 1490, 1492, 1495, 1498, 1501, 1508, 1509, 1512, 1520, 1529, 1532, 1651, 2982, 3023, 3023, 3026, 3032, 3035, 3048, 3052, 3053, 3080, 3094, 3095, 3101, 3102, 3113, 3118, 3126, 3134, 3146, 3165, 3240, 3273, 3632
Zero-point energy: 929 kJ/mol
Entropy at 298.15 K (vibrations below 60 cm^-1 counted as 60): 554.2 J/(mol K)
Rotational constants (GHz): 0.624, 0.328, 0.276

40
C14H23ClN2
C -1.534 -2.939 -0.815
C -1.716 -1.528 -0.260
C -3.158 -1.358 0.212
C -0.724 -1.214 0.876
C -0.933 0.204 1.444
C -0.840 1.267 0.395
C -1.834 2.183 -0.055
C -1.306 2.897 -1.103
N -0.032 2.441 -1.325
C 0.256 1.462 -0.408
N 1.449 0.725 -0.401
C 2.651 1.344 -0.702
C 2.908 2.641 0.023
Cl 2.823 1.738 -2.585
C 1.297 -0.700 -0.689
C 0.746 -1.501 0.498
C 1.685 -1.381 1.696
H -0.583 -3.070 -1.329
H -1.588 -3.679 -0.013
H -2.324 -3.166 -1.530
H -1.549 -0.813 -1.071
H -3.387 -0.326 0.469
H -3.852 -1.663 -0.571
H -3.351 -1.980 1.090
H -0.952 -1.915 1.690
H -0.198 0.384 2.230
H -1.908 0.261 1.927
H -2.819 2.311 0.360
H -1.720 3.692 -1.696
H 0.585 2.713 -2.070
H 3.466 0.639 -0.587
H 2.943 2.435 1.093
H 3.857 3.062 -0.297
H 2.120 3.365 -0.164
H 0.670 -0.833 -1.575
H 2.288 -1.088 -0.930
H 0.781 -2.543 0.175
H 1.297 -1.938 2.549
H 1.820 -0.344 2.000
H 2.668 -1.785 1.451

CC(C)[C@@H]1N[C@@H](O)C[C@@](CN)(NC(=O)c2cc3cc[nH]c3cn2)O1, C16H23N5O3:

Frequencies (harmonic, cm-1): 20, 29, 42, 61, 67, 88, 114, 115, 139, 145, 170, 199, 215, 224, 225, 237, 249, 264, 280, 296, 318, 339, 353, 377, 382, 404, 405, 426, 434, 463, 487, 510, 539, 574, 587, 605, 613, 620, 631, 687, 704, 739, 760, 782, 796, 802, 805, 826, 864, 873, 884, 885, 910, 916, 917, 924, 931, 935, 951, 967, 978, 985, 1018, 1035, 1057, 1074, 1089, 1108, 1118, 1124, 1140, 1154, 1170, 1186, 1206, 1220, 1226, 1243, 1255, 1271, 1285, 1290, 1305, 1327, 1329, 1348, 1361, 1367, 1376, 1392, 1399, 1406, 1413, 1426, 1433, 1441, 1447, 1482, 1484, 1490, 1494, 1505, 1509, 1514, 1518, 1520, 1542, 1564, 1610, 1646, 1656, 1740, 3024, 3035, 3037, 3039, 3047, 3053, 3066, 3104, 3106, 3108, 3122, 3124, 3127, 3162, 3217, 3255, 3272, 3508, 3529, 3543, 3594, 3691, 3816
Zero-point energy: 1040 kJ/mol
Entropy at 298.15 K (vibrations below 60 cm^-1 counted as 60): 647.5 J/(mol K)
Rotational constants (GHz): 0.442, 0.130, 0.127

47
C16H23N5O3
C -0.136 4.382 0.579
C 0.038 3.218 -0.390
C 1.506 2.829 -0.510
C -0.783 2.001 0.007
N -2.207 2.246 -0.067
C -2.988 1.111 0.400
O -2.965 0.092 -0.583
C -2.472 0.505 1.697
C -0.951 0.378 1.731
C -0.451 0.158 3.155
N -0.797 1.306 3.991
N -0.546 -0.722 0.876
C 0.745 -1.035 0.589
O 1.728 -0.575 1.148
C 0.890 -2.041 -0.520
C 2.162 -2.456 -0.867
C 2.275 -3.384 -1.906
C 3.355 -4.055 -2.561
C 2.796 -4.855 -3.518
N 1.428 -4.721 -3.499
C 1.085 -3.825 -2.519
C -0.157 -3.347 -2.103
N -0.246 -2.468 -1.119
O -0.369 1.607 1.309
H 0.460 5.232 0.250
H 0.197 4.099 1.577
H -1.171 4.721 0.646
H -0.334 3.519 -1.373
H 1.641 2.022 -1.232
H 2.103 3.680 -0.837
H 1.888 2.479 0.448
H -0.565 1.184 -0.687
H -2.445 3.061 0.484
H -4.011 1.467 0.546
H -3.076 0.529 -1.432
H -2.744 1.157 2.525
H -2.934 -0.470 1.856
H -0.955 -0.726 3.545
H 0.618 -0.046 3.098
H -0.518 1.126 4.946
H -0.266 2.108 3.675
H -1.223 -1.086 0.219
H 3.010 -2.054 -0.333
H 4.406 -3.958 -2.352
H 3.268 -5.518 -4.221
H 0.790 -5.205 -4.101
H -1.082 -3.672 -2.564

CC(C)[C@@H]1N[C@H](SCc2cnon2)N[C@@H]1OCP(C)C, C12H23N4O2PS:

Frequencies (harmonic, cm-1): 11, 26, 42, 46, 57, 63, 70, 87, 99, 136, 154, 170, 193, 203, 210, 214, 219, 240, 262, 264, 271, 277, 296, 316, 367, 371, 388, 418, 454, 486, 519, 569, 632, 650, 675, 686, 706, 727, 756, 767, 786, 790, 822, 840, 857, 880, 888, 894, 898, 912, 918, 931, 938, 949, 969, 971, 977, 994, 1014, 1059, 1066, 1082, 1087, 1114, 1129, 1176, 1177, 1196, 1217, 1236, 1251, 1267, 1279, 1298, 1308, 1310, 1319, 1329, 1344, 1356, 1363, 1393, 1403, 1408, 1414, 1423, 1442, 1450, 1456, 1463, 1464, 1471, 1473, 1483, 1490, 1496, 1497, 1512, 1521, 1608, 2978, 3000, 3027, 3029, 3030, 3031, 3033, 3033, 3034, 3038, 3052, 3099, 3104, 3108, 3120, 3120, 3123, 3124, 3127, 3130, 3264, 3489, 3618
Zero-point energy: 938 kJ/mol
Entropy at 298.15 K (vibrations below 60 cm^-1 counted as 60): 660.4 J/(mol K)
Rotational constants (GHz): 0.353, 0.231, 0.161

43
C12H23N4O2PS
C 1.866 -0.336 3.640
C 1.458 -0.783 2.240
C 2.152 -2.089 1.871
C 1.780 0.296 1.220
N 1.107 1.571 1.494
C 1.203 2.311 0.249
S -0.140 3.534 0.066
C -1.408 2.488 -0.676
C -1.454 2.503 -2.169
C -2.569 2.207 -3.005
N -2.209 2.287 -4.252
O -0.887 2.629 -4.226
N -0.434 2.759 -2.939
N 1.222 1.311 -0.806
C 1.409 0.002 -0.239
O 0.204 -0.750 -0.247
C -0.207 -1.108 -1.554
P -1.736 -2.134 -1.550
C -1.253 -3.380 -0.291
C -2.815 -1.067 -0.514
H 1.619 -1.105 4.372
H 1.372 0.590 3.926
H 2.944 -0.166 3.684
H 0.377 -0.947 2.217
H 1.927 -2.860 2.607
H 3.235 -1.954 1.853
H 1.831 -2.451 0.895
H 2.860 0.489 1.240
H 0.128 1.394 1.697
H 2.112 2.919 0.257
H -2.367 2.827 -0.286
H -1.253 1.463 -0.335
H -3.581 1.955 -2.739
H 1.762 1.547 -1.622
H 2.175 -0.556 -0.785
H -0.386 -0.213 -2.161
H 0.581 -1.689 -2.052
H -0.884 -2.910 0.620
H -2.117 -4.001 -0.056
H -0.477 -4.027 -0.700
H -3.727 -1.613 -0.275
H -3.099 -0.179 -1.080
H -2.322 -0.767 0.411

CC(C)[C@@H]1N[C@H](SCc2cnon2)N[C@H]1OCP(C)C, C12H23N4O2PS:

Frequencies (harmonic, cm-1): 13, 23, 29, 35, 50, 58, 78, 90, 111, 131, 154, 158, 174, 186, 197, 205, 219, 240, 256, 257, 276, 291, 315, 337, 356, 364, 402, 424, 450, 573, 610, 625, 634, 642, 678, 702, 715, 736, 738, 770, 802, 820, 833, 842, 868, 882, 887, 896, 903, 921, 925, 929, 950, 954, 966, 975, 976, 1012, 1016, 1032, 1050, 1053, 1097, 1112, 1131, 1164, 1169, 1179, 1201, 1223, 1267, 1271, 1282, 1311, 1314, 1318, 1322, 1335, 1338, 1366, 1369, 1393, 1402, 1409, 1415, 1425, 1439, 1458, 1463, 1466, 1469, 1472, 1475, 1477, 1481, 1489, 1503, 1509, 1520, 1607, 2941, 2987, 3011, 3024, 3027, 3029, 3035, 3037, 3041, 3063, 3075, 3104, 3111, 3114, 3114, 3116, 3122, 3130, 3132, 3140, 3285, 3501, 3565
Zero-point energy: 940 kJ/mol
Entropy at 298.15 K (vibrations below 60 cm^-1 counted as 60): 660.4 J/(mol K)
Rotational constants (GHz): 0.310, 0.192, 0.148

43
C12H23N4O2PS
C -2.483 -0.644 -3.293
C -2.188 -0.714 -1.800
C -1.750 -2.120 -1.410
C -1.176 0.366 -1.417
N 0.141 0.167 -2.051
C 1.149 0.435 -1.044
S 2.760 -0.313 -1.392
C 2.271 -2.024 -1.727
C 2.471 -2.948 -0.581
C 1.787 -3.033 0.664
N 2.296 -4.001 1.367
O 3.293 -4.534 0.593
N 3.387 -3.876 -0.604
N 0.496 -0.075 0.146
C -0.856 0.424 0.082
O -1.020 1.781 0.489
C -1.093 1.968 1.892
P 0.570 2.044 2.719
C 1.100 3.683 2.092
C -0.022 2.506 4.392
H -3.237 -1.378 -3.576
H -2.846 0.343 -3.582
H -1.579 -0.859 -3.864
H -3.106 -0.470 -1.254
H -0.883 -2.424 -1.996
H -2.553 -2.830 -1.607
H -1.485 -2.195 -0.356
H -1.597 1.338 -1.684
H 0.272 0.756 -2.860
H 1.401 1.503 -0.959
H 1.225 -1.977 -2.028
H 2.864 -2.371 -2.569
H 0.981 -2.423 1.028
H 0.981 0.187 0.997
H -1.521 -0.194 0.692
H -1.618 2.913 2.050
H -1.684 1.169 2.356
H 1.246 3.621 1.015
H 0.357 4.454 2.305
H 2.048 3.963 2.549
H 0.828 2.808 5.002
H -0.738 3.329 4.355
H -0.488 1.646 4.871

CC(C)[C@@H]1N[C@@H]1OC(=O)c1nc(CO)c2cncc(C(F)F)c2n1, C15H16F2N4O3:

Frequencies (harmonic, cm-1): 8, 26, 32, 34, 39, 49, 71, 85, 98, 120, 138, 156, 174, 194, 218, 228, 247, 250, 260, 285, 301, 333, 342, 349, 367, 421, 429, 456, 497, 516, 519, 544, 558, 572, 600, 610, 630, 674, 710, 777, 795, 809, 820, 844, 848, 889, 898, 918, 933, 935, 947, 968, 978, 992, 1011, 1029, 1056, 1092, 1102, 1118, 1130, 1144, 1151, 1171, 1191, 1200, 1206, 1215, 1243, 1251, 1276, 1291, 1298, 1324, 1331, 1341, 1357, 1379, 1387, 1398, 1404, 1410, 1420, 1422, 1426, 1451, 1471, 1479, 1494, 1499, 1505, 1512, 1519, 1543, 1608, 1634, 1648, 1812, 3005, 3028, 3031, 3033, 3050, 3101, 3107, 3113, 3116, 3127, 3135, 3169, 3206, 3211, 3494, 3700
Zero-point energy: 808 kJ/mol
Entropy at 298.15 K (vibrations below 60 cm^-1 counted as 60): 661.3 J/(mol K)
Rotational constants (GHz): 0.294, 0.174, 0.114

40
C15H16F2N4O3
C -3.728 2.818 -1.335
C -2.924 1.943 -0.381
C -3.675 0.663 -0.032
C -2.601 2.712 0.875
N -1.447 3.646 0.916
C -1.400 2.403 1.661
O -0.628 1.345 1.134
C 0.585 1.179 1.677
O 1.053 1.837 2.562
C 1.307 0.025 1.016
N 2.567 -0.191 1.473
C 3.245 -1.174 0.935
C 4.638 -1.391 1.460
O 4.968 -0.493 2.477
C 2.679 -1.981 -0.091
C 3.330 -3.060 -0.733
N 2.769 -3.786 -1.672
C 1.499 -3.472 -2.041
C 0.771 -2.441 -1.500
C -0.616 -2.105 -1.962
F -1.156 -3.156 -2.628
F -0.568 -1.063 -2.834
C 1.370 -1.664 -0.484
N 0.676 -0.641 0.086
H -4.681 3.100 -0.884
H -3.190 3.732 -1.583
H -3.940 2.285 -2.262
H -1.982 1.667 -0.861
H -3.926 0.107 -0.935
H -4.606 0.892 0.489
H -3.072 0.023 0.612
H -3.465 3.089 1.412
H -0.909 3.540 0.061
H -1.334 2.484 2.735
H 4.716 -2.420 1.826
H 5.340 -1.292 0.625
H 4.202 0.086 2.596
H 4.344 -3.326 -0.456
H 1.066 -4.095 -2.810
H -1.278 -1.827 -1.146